A distorted molecule, calculated positions (Å) and forces (eV/Å, ±0.009). Atoms in the order of the SMILES, hydrogens last

F[C@H]1CCC=C[C@H]1Br:

Energy above the relaxed shape: 0.374 eV

atom  x (Å)   y (Å)   z (Å)   Fx (eV/Å)  Fy (eV/Å)  Fz (eV/Å)
F1    1.304   1.140   -1.939  0.202      0.353      -0.162
C2    0.362   0.641   -1.083  0.729      -1.885     0.778
C3    0.678   -0.861  -0.769  -1.346     2.316      2.033
C4    -0.543  -1.432  0.017   2.934      -0.322     1.117
C5    -0.989  -0.486  1.096   -1.370     -3.787     -0.023
C6    -0.628  0.750   1.175   0.131      2.865      0.758
C7    0.238   1.449   0.184   0.635      -0.865     0.204
Br8   1.999   1.745   1.031   -0.053     -0.020     -0.117
H9    -0.592  0.672   -1.576  -0.598     0.166      -0.387
H10   1.608   -0.924  -0.209  -0.079     0.042      0.175
H11   0.796   -1.347  -1.660  0.322      -1.317     -2.321
H12   -1.307  -1.686  -0.648  -1.426     -0.271     -1.043
H13   -0.198  -2.402  0.476   -0.502     0.874      -0.270
H14   -1.667  -0.982  1.836   0.651      0.919      -0.484
H15   -0.988  1.339   2.018   0.188      0.045      -0.235
H16   -0.075  2.435   -0.048  -0.418     0.887      -0.022

Bond to hydrogen, length, relaxed length, force on H away from its neighbour:
C2–H9 1.074 1.095 0.713
C3–H10 1.087 1.090 0.020
C3–H11 1.022 1.089 2.688
C4–H12 1.044 1.095 1.773
C4–H13 1.127 1.090 -1.016
C5–H14 1.120 1.082 -1.121
C6–H15 1.090 1.081 -0.220
C7–H16 1.060 1.086 0.953